**Conformers of C#CS[C@@H]1C[C@@H](OCSC)C1, computed (gas phase, atoms numbered as in the SMILES, hydrogens last, ±0.1 kcal/mol)**

conformer: shape, relative energy (kcal/mol)
1: C2-S3-C4-C5 54°; C5-C6-O7-C8 177°; C6-O7-C8-S9 73°; O7-C8-S9-C10 65°, 0.00
2: C2-S3-C4-C5 164°; C5-C6-O7-C8 176°; C6-O7-C8-S9 71°; O7-C8-S9-C10 65°, 0.56
3: C2-S3-C4-C5 164°; C5-C6-O7-C8 -75°; C6-O7-C8-S9 -72°; O7-C8-S9-C10 -64°, 0.60
4: C2-S3-C4-C5 175°; C5-C6-O7-C8 177°; C6-O7-C8-S9 72°; O7-C8-S9-C10 65°, 1.47
5: C2-S3-C4-C5 -70°; C5-C6-O7-C8 177°; C6-O7-C8-S9 73°; O7-C8-S9-C10 65°, 1.49